## Calculated conformers (isolated molecules, atoms numbered as in the SMILES, hydrogens last, ±0.1 kcal/mol)

### CC(=O)O[C@H](CC#N)S(C)(=O)=O

conformer: shape, relative energy (kcal/mol)
- 1: C1-C2-O4-C5 172°; C2-O4-C5-C6 -141°; O4-C5-C6-C7 62°; O4-C5-S9-C10 -61°, 0.00
- 2: C1-C2-O4-C5 -178°; C2-O4-C5-C6 -83°; O4-C5-C6-C7 -49°; O4-C5-S9-C10 50°, 0.54
- 3: C1-C2-O4-C5 -169°; C2-O4-C5-C6 -152°; O4-C5-C6-C7 174°; O4-C5-S9-C10 -147°, 1.37
- 4: C1-C2-O4-C5 180°; C2-O4-C5-C6 -127°; O4-C5-C6-C7 61°; O4-C5-S9-C10 56°, 2.08

### CC(=O)O[C@H](CC(=O)O)B(O)O

- 1: C1-C2-O4-C5 -176°; C2-O4-C5-C6 -171°; O4-C5-C6-C7 166°; C5-C6-C7-O8 4°; C6-C7-O9-H19 -180°; hydrogen bond O11-H···O8 2.00 Å, 0.00
- 2: C1-C2-O4-C5 171°; C2-O4-C5-C6 -160°; O4-C5-C6-C7 59°; C5-C6-C7-O8 -137°; C6-C7-O9-H19 178°; hydrogen bond O11-H···O3 1.88 Å, 0.28
- 3: C1-C2-O4-C5 173°; C2-O4-C5-C6 -166°; O4-C5-C6-C7 -56°; C5-C6-C7-O8 149°; C6-C7-O9-H19 -179°; hydrogen bond O12-H···O3 1.90 Å, 1.78

### CC(=O)O[C@H](CC(=O)O)C(C)(C)C

- 1: C1-C2-O4-C5 174°; C2-O4-C5-C6 -97°; O4-C5-C6-C7 64°; C5-C6-C7-O8 -93°; C6-C7-O9-H20 -174°, 0.00
- 2: C1-C2-O4-C5 -176°; C2-O4-C5-C6 -73°; O4-C5-C6-C7 133°; C5-C6-C7-O8 118°; C6-C7-O9-H20 0°; hydrogen bond O9-H···O3 1.83 Å, 0.30
- 3: C1-C2-O4-C5 -179°; C2-O4-C5-C6 -79°; O4-C5-C6-C7 153°; C5-C6-C7-O8 -19°; C6-C7-O9-H20 177°, 0.92
- 4: C1-C2-O4-C5 -180°; C2-O4-C5-C6 -80°; O4-C5-C6-C7 154°; C5-C6-C7-O8 -21°; C6-C7-O9-H20 177°, 1.13
- 5: C1-C2-O4-C5 -179°; C2-O4-C5-C6 -121°; O4-C5-C6-C7 166°; C5-C6-C7-O8 133°; C6-C7-O9-H20 -178°, 1.85

### CC(=O)O[C@H](CC(=O)O)C(C)=O

- 1: C1-C2-O4-C5 179°; C2-O4-C5-C6 -150°; O4-C5-C6-C7 -63°; C5-C6-C7-O8 -15°; C6-C7-O9-H19 178°, 0.00
- 2: C1-C2-O4-C5 -179°; C2-O4-C5-C6 -83°; O4-C5-C6-C7 -63°; C5-C6-C7-O8 -10°; C6-C7-O9-H19 178°, 0.10
- 3: C1-C2-O4-C5 172°; C2-O4-C5-C6 -140°; O4-C5-C6-C7 68°; C5-C6-C7-O8 11°; C6-C7-O9-H19 -179°, 0.59
- 4: C1-C2-O4-C5 -178°; C2-O4-C5-C6 -179°; O4-C5-C6-C7 171°; C5-C6-C7-O8 -2°; C6-C7-O9-H19 180°, 0.91
- 5: C1-C2-O4-C5 -179°; C2-O4-C5-C6 -82°; O4-C5-C6-C7 175°; C5-C6-C7-O8 -14°; C6-C7-O9-H19 179°, 1.34

### CC(=O)O[C@H](CC(=O)O)C(F)F

- 1: C1-C2-O4-C5 176°; C2-O4-C5-C6 -158°; O4-C5-C6-C7 61°; C5-C6-C7-O8 -138°; C6-C7-O9-H19 178°, 0.00
- 2: C1-C2-O4-C5 178°; C2-O4-C5-C6 -163°; O4-C5-C6-C7 156°; C5-C6-C7-O8 -33°; C6-C7-O9-H19 178°, 0.90
- 3: C1-C2-O4-C5 178°; C2-O4-C5-C6 -98°; O4-C5-C6-C7 66°; C5-C6-C7-O8 -94°; C6-C7-O9-H19 -174°, 1.50
- 4: C1-C2-O4-C5 -178°; C2-O4-C5-C6 -83°; O4-C5-C6-C7 164°; C5-C6-C7-O8 -31°; C6-C7-O9-H19 177°, 1.62
- 5: C1-C2-O4-C5 -179°; C2-O4-C5-C6 -84°; O4-C5-C6-C7 178°; C5-C6-C7-O8 159°; C6-C7-O9-H19 -177°, 2.06

### CC(=O)O[C@H](CC(=O)O)C1CCC1

- 1: C1-C2-O4-C5 175°; C2-O4-C5-C6 -141°; O4-C5-C6-C7 65°; C5-C6-C7-O8 15°; C6-C7-O9-H20 -179°, 0.00
- 2: C1-C2-O4-C5 -179°; C2-O4-C5-C6 -79°; O4-C5-C6-C7 170°; C5-C6-C7-O8 -5°; C6-C7-O9-H20 178°, 0.09
- 3: C1-C2-O4-C5 173°; C2-O4-C5-C6 -133°; O4-C5-C6-C7 65°; C5-C6-C7-O8 11°; C6-C7-O9-H20 -179°, 0.74
- 4: C1-C2-O4-C5 -179°; C2-O4-C5-C6 -80°; O4-C5-C6-C7 169°; C5-C6-C7-O8 -5°; C6-C7-O9-H20 178°, 1.04
- 5: C1-C2-O4-C5 178°; C2-O4-C5-C6 -76°; O4-C5-C6-C7 -61°; C5-C6-C7-O8 -98°; C6-C7-O9-H20 -180°, 1.15